**Heats of reaction, calculated (gas phase, 298.15 K, from a machine-learned potential, ±0.7 kcal/mol)**

reaction: type | heat of reaction (kcal/mol)
- CC(C)(C)CNC(=O)C(N)CF + ClCl → CC(C)(CCl)CNC(=O)C(N)CF + Cl: chlorination of a saturated carbon | -29.2
- CC(C)(C)CNC(=O)C(N)CF + O → CC(C)(C)CN + NC(CF)C(=O)O: hydrolysis of the C(=O)-N bond | 10.6